Geometry and vibrations of OB(O)[C@H]1CCCCO1, C5H11BO3, computed (isolated molecules, Å, at the energy minimum)

20
OB(O)[C@H]1CCCCO1 C5H11BO3
H 0.3927 2.2804 0.4486
C 1.0261 1.4172 0.6798
H -1.2155 -0.6799 2.1888
H 1.8513 -1.0540 -1.5239
C -0.5084 -0.4282 1.3996
H 2.0344 1.7825 0.8616
C 0.4773 0.6436 1.8806
C -0.2095 0.2626 -0.9778
H -0.5358 1.0982 -1.6115
H -1.7351 1.0120 0.3869
B -0.0125 -1.0278 -1.8766
H -0.8557 -2.3485 -3.0103
O 1.2203 -1.5712 -2.0372
H -2.0041 -0.6291 -0.1686
H 0.0346 -1.3427 1.1538
H 1.2927 0.1809 2.4362
O -1.0962 -1.5835 -2.4832
C -1.2338 0.0696 0.1561
O 1.0975 0.5759 -0.4588
H -0.0203 1.3420 2.5562

Harmonic vibrations (cm^-1): 55, 63, 156, 193, 297, 314, 369, 430, 471, 497, 578, 623, 660, 692, 777, 800, 858, 912, 932, 951, 1015, 1029, 1069, 1077, 1085, 1102, 1130, 1200, 1229, 1263, 1296, 1305, 1330, 1353, 1370, 1385, 1408, 1432, 1460, 1491, 1507, 1509, 1525, 2975, 3004, 3037, 3042, 3047, 3086, 3097, 3101, 3112, 3788, 3856
Zero-point energy: 4.671 eV
Entropy at 298.15 K (vibrations below 60 cm^-1 counted as 60): 387.4 J/(mol K)
Rotational constants (GHz): 2.967, 1.154, 0.988